Computed heats of reaction (gas phase, 298.15 K, ±3 kJ/mol):

| reaction | ΔH (kJ/mol) | ΔG (kJ/mol) |
| --- | --- | --- |
| C=Cc1cc(S(C)(=O)=O)oc1CC + 1,3-butadiene (C=CC=C) → CCc1oc(S(C)(=O)=O)cc1C1CC=CCC1 | -156 | -94 |
| C=Cc1cc(S(C)(=O)=O)oc1CC + hydrogen bromide (Br) → CCc1oc(S(C)(=O)=O)cc1CCBr | -63 | -15 |
| C=Cc1cc(S(C)(=O)=O)oc1CC + methane (C) → C=Cc1cc(S(C)(=O)=O)oc1C + ethane (CC) | 11 | 6 |
| C=Cc1cc(S(C)(=O)=O)oc1CC + chlorine (ClCl) → C=Cc1cc(S(C)(=O)=O)oc1CCCl + hydrogen chloride (Cl) | -116 | -114 |